# Acidities of COC(N)(C#N)CCF, calculated (isolated molecules, 298.15 K, machine-learned potential, ±0.02 eV)

ion formed: atom | deprotonation enthalpy (eV)
COC([NH-])(C#N)CCF: N | 15.689